Geometry and vibrations, calculated (isolated molecules, Å, at the energy minimum):

Brc1ncnc(/C=N/C2CCC2)c1COc1ccccc1, C16H16BrN3O

Vibrational wavenumbers, cm⁻¹: 18, 30, 40, 52, 62, 67, 77, 120, 128, 137, 164, 230, 236, 251, 283, 322, 343, 357, 412, 418, 431, 456, 513, 538, 548, 576, 606, 618, 622, 685, 702, 702, 764, 786, 797, 802, 829, 831, 857, 897, 916, 934, 937, 945, 976, 980, 987, 993, 995, 1013, 1039, 1046, 1067, 1069, 1104, 1115, 1163, 1170, 1183, 1194, 1202, 1205, 1225, 1256, 1259, 1261, 1266, 1274, 1286, 1289, 1307, 1332, 1346, 1358, 1390, 1407, 1428, 1465, 1477, 1488, 1491, 1502, 1515, 1534, 1576, 1596, 1636, 1650, 1692, 2994, 3047, 3066, 3067, 3071, 3074, 3124, 3129, 3132, 3143, 3182, 3189, 3201, 3203, 3210, 3217
Zero-point energy: 771 kJ/mol
Entropy at 298.15 K (vibrations below 60 cm^-1 counted as 60): 596.4 J/(mol K)
Rotational constants (GHz): 0.394, 0.161, 0.125

37
C16H16BrN3O
Br -0.64 -5.17 0.94
C -0.97 -4.11 -0.59
N -1.26 -4.78 -1.68
C -1.49 -4.04 -2.77
N -1.44 -2.72 -2.85
C -1.15 -2.06 -1.73
C -1.12 -0.59 -1.93
N -0.82 0.24 -1.01
C -0.81 1.64 -1.35
C -1.51 2.58 -0.35
C -0.35 3.57 -0.52
C 0.51 2.39 -1.03
C -0.90 -2.71 -0.51
C -0.57 -1.97 0.75
O 0.81 -1.62 0.66
C 1.23 -0.54 1.37
C 0.46 0.13 2.32
C 0.99 1.25 2.96
C 2.27 1.69 2.68
C 3.04 1.00 1.75
C 2.53 -0.11 1.10
H -1.72 -4.59 -3.68
H -1.37 -0.29 -2.95
H -1.14 1.82 -2.37
H -1.50 2.13 0.64
H -2.53 2.90 -0.59
H 0.00 4.10 0.36
H -0.55 4.30 -1.31
H 1.19 2.56 -1.86
H 1.03 1.90 -0.22
H -0.73 -2.60 1.62
H -1.18 -1.08 0.81
H -0.54 -0.20 2.56
H 0.38 1.77 3.69
H 2.67 2.56 3.19
H 4.05 1.32 1.53
H 3.11 -0.65 0.36

Brc1ncnc(/C=N\C2CCC2)c1COc1ccccc1, C16H16BrN3O

Vibrational wavenumbers, cm⁻¹: 31, 32, 42, 58, 73, 92, 101, 132, 160, 180, 209, 210, 239, 242, 286, 304, 330, 366, 415, 422, 473, 495, 515, 528, 546, 566, 595, 616, 624, 676, 704, 752, 766, 770, 783, 795, 798, 837, 844, 893, 905, 908, 929, 942, 954, 980, 980, 986, 999, 1015, 1032, 1045, 1072, 1083, 1086, 1108, 1145, 1150, 1172, 1194, 1196, 1200, 1209, 1239, 1246, 1255, 1256, 1271, 1279, 1296, 1312, 1341, 1350, 1360, 1370, 1400, 1415, 1461, 1478, 1487, 1491, 1512, 1513, 1532, 1561, 1596, 1638, 1650, 1697, 3063, 3064, 3066, 3068, 3075, 3110, 3111, 3119, 3131, 3142, 3185, 3191, 3199, 3203, 3208, 3214
Zero-point energy: 771 kJ/mol
Entropy at 298.15 K (vibrations below 60 cm^-1 counted as 60): 582.5 J/(mol K)
Rotational constants (GHz): 0.395, 0.200, 0.163

37
C16H16BrN3O
Br 2.99 0.36 3.74
C 2.23 -0.79 2.43
N 1.76 -1.93 2.90
C 1.24 -2.75 1.99
N 1.13 -2.53 0.69
C 1.60 -1.36 0.24
C 1.53 -1.14 -1.23
N 0.54 -1.35 -2.00
C -0.76 -1.76 -1.52
C -1.42 -1.20 -0.23
C -2.75 -1.14 -1.01
C -1.94 -1.20 -2.32
C 2.19 -0.41 1.09
C 2.74 0.90 0.58
O 1.95 1.45 -0.46
C 0.69 1.88 -0.13
C 0.22 2.02 1.17
C -1.09 2.45 1.37
C -1.92 2.74 0.30
C -1.43 2.61 -1.00
C -0.13 2.18 -1.22
H 0.86 -3.70 2.36
H 2.45 -0.78 -1.69
H -0.78 -2.85 -1.51
H -1.05 -0.19 -0.01
H -1.37 -1.81 0.67
H -3.38 -0.28 -0.84
H -3.34 -2.05 -0.85
H -1.70 -0.20 -2.67
H -2.33 -1.79 -3.15
H 3.72 0.73 0.13
H 2.87 1.60 1.40
H 0.84 1.79 2.02
H -1.45 2.55 2.38
H -2.93 3.07 0.47
H -2.06 2.83 -1.85
H 0.26 2.04 -2.22

Brc1ncno1, C2HBrN2O

Vibrational wavenumbers, cm⁻¹: 223, 275, 386, 642, 703, 894, 923, 962, 992, 1176, 1212, 1278, 1473, 1581, 3276
Zero-point energy: 96 kJ/mol
Entropy at 298.15 K (vibrations below 60 cm^-1 counted as 60): 309.8 J/(mol K)
Rotational constants (GHz): 10.244, 1.392, 1.226

7
C2HBrN2O
Br -0.43 1.43 -2.33
C -0.12 0.47 -0.79
N -0.93 0.28 0.19
C -0.15 -0.49 1.02
N 1.05 -0.75 0.59
O 1.08 -0.09 -0.66
H -0.49 -0.86 1.98